## Binding of pairs of molecules (calculated, gas phase, best geometry found, against the relaxed molecules far apart, machine-learned potential, ±0.1 kcal/mol)

{"pair": "c1ccncc1 (pyridine) with CC=O (acetaldehyde)", "binding_energy_kcal_per_mol": 4.7, "closest_contact": "H···O 2.37 Å"}
{"pair": "O=C(F)CCF with c1ccccc1 (benzene)", "binding_energy_kcal_per_mol": 5.4, "closest_contact": "H···C 2.77 Å"}
{"pair": "[C-]#N (cyanide) with c1ccc2[nH]ccc2c1 (indole)", "binding_energy_kcal_per_mol": 24.1, "closest_contact": "N···H 1.70 Å"}